# Calculated conformers of OB(O)[C@H]1CCN[C@H]2CCCC[C@@H]21 (isolated molecules, atoms numbered as in the SMILES, hydrogens last, ±0.1 kcal/mol)

conformer	shape	ΔE (kcal/mol)
1	H14-O1-B2-O3 0°; O1-B2-O3-H15 -179°; O1-B2-C4-C5 -83°; B2 on C4 equatorial; C9 on C8 equatorial; C12 on C13 equatorial; N7 on C8 equatorial; C4 on C13 equatorial	0.00
2	H14-O1-B2-O3 0°; O1-B2-O3-H15 -179°; O1-B2-C4-C5 -73°; B2 on C4 equatorial; C9 on C8 equatorial; C12 on C13 equatorial; N7 on C8 equatorial; C4 on C13 equatorial	0.58
3	H14-O1-B2-O3 -180°; O1-B2-O3-H15 -179°; O1-B2-C4-C5 -68°; B2 on C4 equatorial; C9 on C8 equatorial; C12 on C13 equatorial; N7 on C8 equatorial; C4 on C13 equatorial	1.77
4	H14-O1-B2-O3 -1°; O1-B2-O3-H15 1°; O1-B2-C4-C5 -76°; B2 on C4 equatorial; C9 on C8 equatorial; C12 on C13 equatorial; N7 on C8 equatorial; C4 on C13 equatorial	2.74
5	H14-O1-B2-O3 1°; O1-B2-O3-H15 0°; O1-B2-C4-C5 96°; B2 on C4 equatorial; C9 on C8 equatorial; C12 on C13 equatorial; N7 on C8 equatorial; C4 on C13 equatorial	3.35